A relaxed molecule, calculated positions (Å). Atoms in no particular order

{"atoms": ["C", "C", "H", "H", "C", "H", "F", "H", "C", "F", "H", "O", "F", "O", "H", "H", "C", "C", "H", "H", "C"],
 "positions": [[2.486, -0.515, 0.095], [-1.957, -1.137, 0.339], [-1.765, -2.083, 0.85], [-3.028, -0.955, 0.339], [1.013, -0.242, -0.145], [0.61, -1.035, -0.777], [0.759, 2.225, -2.585], [0.668, 0.64, 1.771], [-1.839, 1.086, 1.441], [-0.25, 0.323, -2.583], [-1.292, 1.889, 1.914], [2.875, -1.563, 0.54], [1.892, 0.389, -2.658], [0.863, 1.031, -0.793], [-2.909, 1.206, 1.332], [0.486, -1.114, 1.701], [0.815, 0.991, -2.13], [0.262, -0.181, 1.178], [-1.638, -1.259, -0.698], [3.169, 0.318, -0.141], [-1.222, -0.013, 1.008]]}

Bonds of each atom but hydrogen, with their lengths:
C1: C5 1.517, O12 1.203, H20 1.103
C2: H3 1.092, H4 1.086, H19 1.092, C21 1.500
C5: C1 1.517, H6 1.091, O14 1.436, C18 1.523
F7: C17 1.316
C9: H11 1.081, H15 1.082, C21 1.333
F10: C17 1.336
O12: C1 1.203
F13: C17 1.342
O14: C5 1.436, C17 1.338
C17: F7 1.316, F10 1.336, F13 1.342, O14 1.338
C18: C5 1.523, H8 1.091, H16 1.093, C21 1.503
C21: C2 1.500, C9 1.333, C18 1.503

Double bonds: C1=O12, C9=C21

SMILES: C=C(C)C[C@H](C=O)OC(F)(F)F

Atoms in the order of the SMILES: C9, C21, C2, C18, C5, C1, O12, O14, C17, F13, F10, F7